Calculated conformers (gas phase, atoms numbered as in the SMILES, hydrogens last, machine-learned potential, ±0.4 kJ/mol)

O=CC1CCC(=O)CC1

conformer: shape | energy above the lowest (kJ/mol)
1: O1-C2-C3-C4 -5° | 0.0
2: O1-C2-C3-C4 1° | 0.9
3: O1-C2-C3-C4 -120° | 2.8
4: O1-C2-C3-C4 -7° | 12.2
5: O1-C2-C3-C4 107° | 17.4

O=C[C@@H]1CCCCC1=O

1: O1-C2-C3-C4 -6° | 0.0
2: O1-C2-C3-C4 0° | 0.4
3: O1-C2-C3-C4 -9° | 13.6
4: O1-C2-C3-C4 -97° | 17.5

C#C[C@@H]1C(=O)NC(=O)[C@H]1B(O)O

1: C7-C9-B10-O11 -35°; C9-B10-O11-H17 6°; C9-B10-O12-H18 179°; hydrogen bond O11-H···O8 2.03 Å | 0.0
2: C7-C9-B10-O11 78°; C9-B10-O11-H17 -178°; C9-B10-O12-H18 177° | 28.5

C#C[C@@H]1C(=O)NC(=O)[C@@H]1CC

1: C7-C9-C10-C11 172° | 0.0
2: C7-C9-C10-C11 -54° | 0.1
3: C7-C9-C10-C11 68° | 2.8

C#C[C@@H]1C(=O)NC(=O)[C@@H]1CC(C)=O

1: C7-C9-C10-C11 171°; C9-C10-C11-C12 171° | 0.0
2: C7-C9-C10-C11 -59°; C9-C10-C11-C12 -167° | 1.9
3: C7-C9-C10-C11 75°; C9-C10-C11-C12 -139° | 7.7

C#C[C@@H]1C(=O)NC(=O)[C@@H]1CCl

1: C7-C9-C10-Cl11 172° | 0.0
2: C7-C9-C10-Cl11 -56° | 0.5
3: C7-C9-C10-Cl11 66° | 11.9
4: C7-C9-C10-Cl11 80° | 11.9